Proton affinity by substituent (computed, isolated molecules, 298.15 K, from a machine-learned potential, ±0.6 kcal/mol)

substituent: molecule | product | proton affinity (kcal/mol)
- 2-furyl: CP(C)COC(=S)Cc1ccco1 | CP(C)C[OH+]C(=S)Cc1ccco1 | 189.2
- ethyl: CCCC(=S)OCP(C)C | CCCC(=S)[OH+]CP(C)C | 183.3
- chloro: CP(C)COC(=S)CCl | CP(C)C[OH+]C(=S)CCl | 181.2
- propynyl: CC#CCC(=S)OCP(C)C | CC#CCC(=S)[OH+]CP(C)C | 189.2
- H: CC(=S)OCP(C)C | CC(=S)[OH+]CP(C)C | 181.5
- benzyl: CP(C)COC(=S)CCc1ccccc1 | CP(C)C[OH+]C(=S)CCc1ccccc1 | 188.4